Bond strengths (calculated, gas phase, 298.15 K, machine-learned potential, ±2 kJ/mol)

**C#CCC(=O)NCC**

bond: radicals formed | bond dissociation enthalpy (kJ/mol)
- C-C: [C]#C + [CH2]C(=O)NCC | 511.9
- C-C: C#C[CH2] + CCN[C]=O | 323.6
- C-N: C#CC[C]=O + CC[NH] | 417.6
- C-N: C#CCC([NH])=O + [CH2]C (ethyl radical) | 412.6
- C-C: C#CCC(=O)N[CH2] + [CH3] (methyl radical) | 350.1
- C-H: [C]#CCC(=O)NCC + [H] (hydrogen atom) | 558.7
- C-H: C#C[CH]C(=O)NCC + [H] (hydrogen atom) | 363.5
- N-H: C#CCC(=O)[N]CC + [H] (hydrogen atom) | 458.5
- C-H: C#CCC(=O)N[CH]C + [H] (hydrogen atom) | 388.7
- C-H: C#CCC(=O)NC[CH2] + [H] (hydrogen atom) | 427.9

**C#CCC(=O)NCC#N**

- C-C: [C]#C + [CH2]C(=O)NCC#N | 510.6
- C-C: C#C[CH2] + N#CCN[C]=O | 328.8
- C-N: C#CC[C]=O + N#CC[NH] | 415.8
- C-N: C#CCC([NH])=O + [CH2]C#N | 367.0
- C-C: C#CCC(=O)N[CH2] + [C]#N | 459.4
- C-H: [C]#CCC(=O)NCC#N + [H] (hydrogen atom) | 560.0
- C-H: C#C[CH]C(=O)NCC#N + [H] (hydrogen atom) | 363.2
- N-H: C#CCC(=O)[N]CC#N + [H] (hydrogen atom) | 465.0
- C-H: C#CCC(=O)N[CH]C#N + [H] (hydrogen atom) | 354.4

**C#CCC(=O)NCC=C**

- C-C: [C]#C + [CH2]C(=O)NCC=C | 511.7
- C-C: C#C[CH2] + C=CCN[C]=O | 323.2
- C-N: C#CC[C]=O + C=CC[NH] | 418.2
- C-N: C#CCC([NH])=O + [CH2]C=C (allyl radical) | 350.5
- C-C: C#CCC(=O)N[CH2] + [CH]=C (vinyl radical) | 391.6
- C-H: [C]#CCC(=O)NCC=C + [H] (hydrogen atom) | 558.9
- C-H: C#C[CH]C(=O)NCC=C + [H] (hydrogen atom) | 363.4
- N-H: C#CCC(=O)[N]CC=C + [H] (hydrogen atom) | 459.9
- C-H: C#CCC(=O)N[CH]C=C + [H] (hydrogen atom) | 331.6
- C-H: C#CCC(=O)NC[C]=C + [H] (hydrogen atom) | 456.5
- C-H: [CH]=CCNC(=O)CC#C + [H] (hydrogen atom) | 466.0

**C#CCC(=O)NCCC**

- C-C: [C]#C + [CH2]C(=O)NCCC | 511.9
- C-C: C#C[CH2] + CCCN[C]=O | 323.4
- C-N: C#CC[C]=O + CCC[NH] | 417.9
- C-N: C#CCC([NH])=O + [CH2]CC | 414.7
- C-C: C#CCC(=O)N[CH2] + [CH2]C (ethyl radical) | 346.7
- C-C: C#CCC(=O)NC[CH2] + [CH3] (methyl radical) | 378.3
- C-H: [C]#CCC(=O)NCCC + [H] (hydrogen atom) | 558.6
- C-H: C#C[CH]C(=O)NCCC + [H] (hydrogen atom) | 363.5
- N-H: C#CCC(=O)[N]CCC + [H] (hydrogen atom) | 457.9
- C-H: C#CCC(=O)N[CH]CC + [H] (hydrogen atom) | 390.9
- C-H: C#CCC(=O)NC[CH]C + [H] (hydrogen atom) | 416.7
- C-H: C#CCC(=O)NCC[CH2] + [H] (hydrogen atom) | 424.6